## Reaction thermochemistry (computed, gas phase, 298.15 K, ±0.5 kcal/mol)

reaction: ΔH (kcal/mol); Gibbs energy of reaction (kcal/mol)
- COCCC=[N+]=[N-] + chlorine (ClCl) → COCC(Cl)C=[N+]=[N-] + hydrogen chloride (Cl): -30.0; -29.3
- COCCC=[N+]=[N-] + methane (C) → diazomethane (C=[N+]=[N-]) + CCCOC: 2.8; 1.6